## Heats of reaction, computed (isolated molecules, 298.15 K, from a machine-learned potential, ±1 kcal/mol)

{"reaction": "CNc1c(C(=O)O)[nH]c(OC)c1F + methylamine, CN = CNC(=O)c1[nH]c(OC)c(F)c1NC + water, O", "delta_h_kcal_per_mol": -6.0, "delta_g_kcal_per_mol": -5.2, "log10_k": 3.8}
{"reaction": "CNc1c(C)cccc1N + nitric acid, O[N+](=O)[O-] = CNc1c(C)ccc([N+](=O)[O-])c1N + water, O", "delta_h_kcal_per_mol": -33.1, "delta_g_kcal_per_mol": -31.4, "log10_k": 23.0}
{"reaction": "CNc1c(C)nsc1NC(=O)c1cc(Cl)cc(NN)c1OC + chlorine, ClCl = CNc1c(C)nsc1NC(=O)c1c(Cl)c(Cl)cc(NN)c1OC + hydrogen chloride, Cl", "delta_h_kcal_per_mol": -20.1, "delta_g_kcal_per_mol": -20.1, "log10_k": 14.8}
{"reaction": "CNc1c(CSC2CCCCOC2)cccc1NO + nitric acid, O[N+](=O)[O-] = CNc1c(CSC2CCCCOC2)cc([N+](=O)[O-])cc1NO + water, O", "delta_h_kcal_per_mol": -28.5, "delta_g_kcal_per_mol": -28.0, "log10_k": 20.5}
{"reaction": "CNc1c(Cl)cc2cc3ncncc3cc2c1C(N)=O + nitric acid, O[N+](=O)[O-] = CNc1c(Cl)cc2c([N+](=O)[O-])c3ncncc3cc2c1C(N)=O + water, O", "delta_h_kcal_per_mol": -22.7, "delta_g_kcal_per_mol": -21.6, "log10_k": 15.9}
{"reaction": "CNc1c(F)coc1F + chlorine, ClCl = Fc1coc(F)c1NCCl + hydrogen chloride, Cl", "delta_h_kcal_per_mol": -32.4, "delta_g_kcal_per_mol": -31.5, "log10_k": 23.1}
{"reaction": "CNc1c(F)n[nH]c1N(C)c1ccc2c(c1)CCC2 + nitric acid, O[N+](=O)[O-] = CNc1c(F)n[nH]c1N(C)c1cc2c(c([N+](=O)[O-])c1)CCC2 + water, O", "delta_h_kcal_per_mol": -30.2, "delta_g_kcal_per_mol": -28.7, "log10_k": 21.0}
{"reaction": "CNc1c([N+](=O)[O-])ccnc1C(O)c1cncnn1 + methane, C = CNc1c([N+](=O)[O-])ccnc1CO + Cc1cncnn1", "delta_h_kcal_per_mol": 6.5, "delta_g_kcal_per_mol": 2.7, "log10_k": -2.0}
{"reaction": "CNc1c[nH]c(CCl)n1 + methane, C = chloromethane, CCl + CNc1c[nH]c(C)n1", "delta_h_kcal_per_mol": 2.7, "delta_g_kcal_per_mol": 0.8, "log10_k": -0.6}
{"reaction": "CNc1c[nH]cn1 + nitric acid, O[N+](=O)[O-] = CNc1nc[nH]c1[N+](=O)[O-] + water, O", "delta_h_kcal_per_mol": -35.4, "delta_g_kcal_per_mol": -34.4, "log10_k": 25.2}
{"reaction": "CNc1cc(Br)c(SC)c(Cl)c1C(C)(CCl)CC(CO)C(=O)O + chlorine, ClCl = CNc1c(Cl)c(Br)c(SC)c(Cl)c1C(C)(CCl)CC(CO)C(=O)O + hydrogen chloride, Cl", "delta_h_kcal_per_mol": -22.9, "delta_g_kcal_per_mol": -21.9, "log10_k": 16.1}